**Reaction enthalpies from bond strengths (computed, gas phase, 298.15 K, bond dissociation enthalpies in kcal/mol, machine-learned potential, ±0.5 kcal/mol)**

C=CCOC(=S)CCl + O (water) → C=CCOO + S=CCCl: ΔH 76.8 kcal/mol
  broken: O-C in C=CCOC(=S)CCl 95.7, O-H in O (water) 118.6
  formed: O-O in C=CCOO 44.6, C-H in S=CCCl 92.9

C=CCOC(C)=S + [H][H] (hydrogen) → C=CC (propene) + CC(O)=S: ΔH -18.8 kcal/mol
  broken: C-O in C=CCOC(C)=S 49.1, H-H in [H][H] (hydrogen) 104.1
  formed: C-H in C=CC (propene) 87.4, O-H in CC(O)=S 84.6

CC(=O)CCOC(C)=S + F (hydrogen fluoride) → CF (fluoromethane) + CC(=O)CCOC=S: ΔH 20.3 kcal/mol
  broken: C-C in CC(=O)CCOC(C)=S 90.3, F-H in F (hydrogen fluoride) 136.3
  formed: C-F in CF (fluoromethane) 110.3, C-H in CC(=O)CCOC=S 96.0